Tautomers, calculated (gas phase, 298.15 K, ±0.02 eV):

tautomer A	tautomer B	ΔH (A to B) (eV)	ΔG (A to B) (eV)	B at equilibrium (%)
CC(=O)Nc1nc(F)cs1	C=C(O)N=c1[nH]c(F)cs1	1.487	1.499	<1
CC(=O)Nc1nc(F)cs1	C=C(O)Nc1nc(F)cs1	1.038	1.056	<1
CC(=O)Nc1nc(F)cs1	CC(O)=Nc1nc(F)cs1	0.228	0.260	<1
CC(=O)Nc1nc(F)cs1	CC(=O)N=c1[nH]c(F)cs1	0.471	0.481	<1
N#CCCCCCC(N)=O	N#CCCCCCC(=N)O	0.589	0.567	<1
N#CCCCCCC(N)=O	N#CCCCCC=C(N)O	1.068	1.033	<1
CC(C)(C)c1cnn[nH]1	CC(C)(C)c1c[nH]nn1	-0.035	-0.032	78
CC(C)(C)c1cnn[nH]1	CC(C)(C)c1cn[nH]n1	-0.168	-0.163	>99
O=C(CCc1ccccc1)OCF	OC(=CCc1ccccc1)OCF	1.082	1.072	<1
CC(=O)c1ncc(C=O)cn1	C=C(O)c1ncc(C=O)cn1	0.125	0.167	<1
CCc1ccc(N)[nH]1	CCC1=CCC(N)=N1	0.112	0.161	<1
CCc1ccc(N)[nH]1	CCC1=CCC(=N)N1	0.202	0.226	<1
CC(=O)OC1CCN(N)CC1	C=C(O)OC1CCN(N)CC1	1.232	1.257	<1
NCCC(=O)NCC(=O)O	NCCC(O)=NCC(=O)O	0.619	0.604	<1
NCCC(=O)NCC(=O)O	NCC=C(O)NCC(=O)O	0.946	0.918	<1
NCCC(=O)NCC(=O)O	NCC=C(O)NC=C(O)O	1.940	1.919	<1
NCCC(=O)NCC(=O)O	NCCC(=O)NC=C(O)O	0.833	0.833	<1